**Conformers (computed, gas phase, atoms numbered as in the SMILES, hydrogens last, ±0.1 kcal/mol)**

C=Cc1ccc(C(N)=O)[nH]1:

| conformer | shape | relative energy (kcal/mol) |
| --- | --- | --- |
| 1 | C1-C2-C3-C4 -179°; C5-C6-C7-N8 1°; C6-C7-N8-H16 -10° | 0.00 |
| 2 | C1-C2-C3-C4 -1°; C5-C6-C7-N8 0°; C6-C7-N8-H16 178° | 0.80 |
| 3 | C1-C2-C3-C4 -177°; C5-C6-C7-N8 162°; C6-C7-N8-H16 -35° | 4.67 |
| 4 | C1-C2-C3-C4 1°; C5-C6-C7-N8 -162°; C6-C7-N8-H16 172° | 5.61 |

O=C(CF)CC(=O)CCl:

| conformer | shape | relative energy (kcal/mol) |
| --- | --- | --- |
| 1 | O1-C2-C3-F4 -174°; O1-C2-C5-C6 -11°; C2-C5-C6-O7 122°; C5-C6-C8-Cl9 -31° | 0.00 |
| 2 | O1-C2-C3-F4 167°; O1-C2-C5-C6 120°; C2-C5-C6-O7 -22°; C5-C6-C8-Cl9 172° | 1.40 |
| 3 | O1-C2-C3-F4 2°; O1-C2-C5-C6 -78°; C2-C5-C6-O7 -89°; C5-C6-C8-Cl9 66° | 2.24 |

N#C[C@@H](N)C[C@@H]1CO1:

| conformer | shape | relative energy (kcal/mol) |
| --- | --- | --- |
| 1 | C2-C3-N4-H10 -61°; C2-C3-C5-C6 60°; C3-C5-C6-C7 138° | 0.00 |
| 2 | C2-C3-N4-H10 61°; C2-C3-C5-C6 61°; C3-C5-C6-C7 -92° | 0.68 |
| 3 | C2-C3-N4-H10 59°; C2-C3-C5-C6 -63°; C3-C5-C6-C7 -95° | 0.87 |
| 4 | C2-C3-N4-H10 171°; C2-C3-C5-C6 165°; C3-C5-C6-C7 139°; hydrogen bond N4-H···O8 2.20 Å | 1.07 |
| 5 | C2-C3-N4-H10 58°; C2-C3-C5-C6 157°; C3-C5-C6-C7 23° | 1.09 |

COC(=O)c1cc2c(ncn2C(N)=O)nn1:

| conformer | shape | relative energy (kcal/mol) |
| --- | --- | --- |
| 1 | C1-O2-C3-O4 0°; O2-C3-C5-C6 178°; C10-N11-C12-N13 -165°; N11-C12-N13-H22 25° | 0.00 |
| 2 | C1-O2-C3-O4 -1°; O2-C3-C5-C6 177°; C10-N11-C12-N13 -13°; N11-C12-N13-H22 -29° | 0.76 |
| 3 | C1-O2-C3-O4 -1°; O2-C3-C5-C6 0°; C10-N11-C12-N13 -11°; N11-C12-N13-H22 -173° | 2.27 |
| 4 | C1-O2-C3-O4 1°; O2-C3-C5-C6 2°; C10-N11-C12-N13 164°; N11-C12-N13-H22 -172° | 2.34 |